# Isomers of C4H6O2S, calculated (isolated molecules, 298.15 K, ±0.17 kcal/mol)

isomer,enthalpy above the lowest of these (kcal/mol)
C[S@](=O)[C@@H]1CC1=O,0.0
C[S@](=O)[C@H]1CC1=O,0.8